## Computed conformers (isolated molecules, atoms numbered as in the SMILES, hydrogens last, ±0.1 kcal/mol)

### C[C@@H]1CCC[C@H](C#N)N1

| conformer | shape | energy above the lowest (kcal/mol) |
| --- | --- | --- |
| 1 | C1 on C2 equatorial; C7 on C6 equatorial | 0.00 |
| 2 | C1 on C2 equatorial; C7 on C6 equatorial | 1.00 |
| 3 | C1 on C2 axial; C7 on C6 axial | 2.31 |
| 4 | differs in other angles | 5.77 |

### O=C(O)CCC#CCO

| conformer | shape | energy above the lowest (kcal/mol) |
| --- | --- | --- |
| 1 | O1-C2-O3-H10 0°; O1-C2-C4-C5 1°; C2-C4-C5-C6 -179°; C7-C8-O9-H17 49° | 0.00 |
| 2 | O1-C2-O3-H10 0°; O1-C2-C4-C5 -17°; C2-C4-C5-C6 -67°; C7-C8-O9-H17 46° | 0.16 |
| 3 | O1-C2-O3-H10 -1°; O1-C2-C4-C5 -21°; C2-C4-C5-C6 -68°; C7-C8-O9-H17 -45° | 0.31 |
| 4 | O1-C2-O3-H10 -2°; O1-C2-C4-C5 107°; C2-C4-C5-C6 -51°; C7-C8-O9-H17 -37° | 0.31 |
| 5 | O1-C2-O3-H10 1°; O1-C2-C4-C5 22°; C2-C4-C5-C6 70°; C7-C8-O9-H17 50° | 0.54 |

### COCC[C@@H](OC(C)=O)c1ccc(F)cc1

| conformer | shape | energy above the lowest (kcal/mol) |
| --- | --- | --- |
| 1 | C1-O2-C3-C4 -178°; O2-C3-C4-C5 62°; C3-C4-C5-O6 64°; C4-C5-O6-C7 -159°; C5-O6-C7-C8 -177° | 0.00 |
| 2 | C1-O2-C3-C4 178°; O2-C3-C4-C5 -56°; C3-C4-C5-O6 -174°; C4-C5-O6-C7 -84°; C5-O6-C7-C8 -180° | 0.25 |
| 3 | C1-O2-C3-C4 180°; O2-C3-C4-C5 178°; C3-C4-C5-O6 64°; C4-C5-O6-C7 -157°; C5-O6-C7-C8 -176° | 1.02 |
| 4 | C1-O2-C3-C4 180°; O2-C3-C4-C5 -176°; C3-C4-C5-O6 177°; C4-C5-O6-C7 -158°; C5-O6-C7-C8 -177° | 1.05 |
| 5 | C1-O2-C3-C4 -72°; O2-C3-C4-C5 -54°; C3-C4-C5-O6 178°; C4-C5-O6-C7 -160°; C5-O6-C7-C8 -177° | 1.07 |

### c1cnc(CO[C@@H]2Nc3cocc32)nc1

| conformer | shape | energy above the lowest (kcal/mol) |
| --- | --- | --- |
| 1 | N3-C4-C5-O6 -176°; C4-C5-O6-C7 86°; C5-O6-C7-N8 65° | 0.00 |
| 2 | N3-C4-C5-O6 56°; C4-C5-O6-C7 -110°; C5-O6-C7-N8 61°; hydrogen bond N8-H···N3 2.11 Å | 0.33 |
| 3 | N3-C4-C5-O6 88°; C4-C5-O6-C7 71°; C5-O6-C7-N8 -86° | 1.93 |
| 4 | N3-C4-C5-O6 -88°; C4-C5-O6-C7 -65°; C5-O6-C7-N8 -61° | 2.14 |

### CS(=O)(=O)c1cc(-c2ccccc2)ccn1

| conformer | shape | energy above the lowest (kcal/mol) |
| --- | --- | --- |
| 1 | C1-S2-C5-C6 -136°; C6-C7-C8-C9 144° | 0.00 |
| 2 | C1-S2-C5-C6 136°; C6-C7-C8-C9 -35° | 0.04 |

### C[C@@H](CCC=O)C(=O)O

| conformer | shape | energy above the lowest (kcal/mol) |
| --- | --- | --- |
| 1 | C1-C2-C3-C4 -176°; C2-C3-C4-C5 175°; C3-C4-C5-O6 -2°; C1-C2-C7-O8 -102°; C2-C7-O9-H19 -177° | 0.00 |
| 2 | C1-C2-C3-C4 -171°; C2-C3-C4-C5 71°; C3-C4-C5-O6 5°; C1-C2-C7-O8 145°; C2-C7-O9-H19 -178° | 0.25 |
| 3 | C1-C2-C3-C4 68°; C2-C3-C4-C5 86°; C3-C4-C5-O6 12°; C1-C2-C7-O8 -38°; C2-C7-O9-H19 174° | 0.85 |
| 4 | C1-C2-C3-C4 -169°; C2-C3-C4-C5 -70°; C3-C4-C5-O6 121°; C1-C2-C7-O8 -92°; C2-C7-O9-H19 -179° | 0.97 |
| 5 | C1-C2-C3-C4 -59°; C2-C3-C4-C5 -67°; C3-C4-C5-O6 -4°; C1-C2-C7-O8 -14°; C2-C7-O9-H19 178° | 1.16 |